Tautomeric equilibria, calculated (isolated molecules, 298.15 K, machine-learned potential, ±0.4 kcal/mol)

tautomer A: tautomer B; ΔH (A to B) (kcal/mol); ΔG (A to B) (kcal/mol); B at equilibrium (%)
N=C(O)C(F)Cl: NC(=O)C(F)Cl; -12.1; -12.6; >99
NC(O)=C(F)Cl: NC(=O)C(F)Cl; -26.1; -26.2; >99
OC1=C(C2CO2)CCC1: O=C1CCCC1C1CO1; -6.7; -6.6; >99
OC1=CCCC1C1CO1: O=C1CCCC1C1CO1; -8.9; -9.3; >99
O=NC(CS)C1CC1: ON=C(CS)C1CC1; -17.2; -16.7; >99
S=C1C=CC(S)=CC1: Sc1ccc(S)cc1; -24.9; -25.7; >99
S=C1C=CC(=S)CC1: Sc1ccc(S)cc1; -22.9; -24.7; >99
CC1CC=C(O)C(F)C1: CC1CCC(=O)C(F)C1; -7.4; -7.5; >99
CC1CCC(O)=C(F)C1: CC1CCC(=O)C(F)C1; -6.9; -6.9; >99
COC=C(O)N(C)CS: COCC(=O)N(C)CS; -20.7; -20.8; >99
C#CCC(=CO)CF: C#CCC(C=O)CF; -7.3; -7.5; >99
OC1=C(Cl)CCO1: O=C1OCCC1Cl; -23.1; -22.6; >99
CC1C=C(O)N(CO)C1: CC1CC(=O)N(CO)C1; -27.7; -28.4; >99
NCN1CC(N)C=C1O: NCN1CC(N)CC1=O; -24.0; -24.9; >99
CCC1=CCC(N)=N1: CCc1ccc(N)[nH]1; -2.6; -3.7; >99
CCC1=CCC(=N)N1: CCc1ccc(N)[nH]1; -4.6; -5.2; >99